# Calculated bonds broken and formed (gas phase, 298.15 K, bond dissociation enthalpies in kJ/mol, from a machine-learned potential, ±2 kJ/mol)

CCC1CCCC([N+](=O)[O-])C1 + CCl (chloromethane) -> CCC1(C)CCCC([N+](=O)[O-])C1 + Cl (hydrogen chloride): ΔH -34.3 kJ/mol
  broken: C-H in CCC1CCCC([N+](=O)[O-])C1 407.6, C-Cl in CCl (chloromethane) 349.7
  formed: C-C in CCC1(C)CCCC([N+](=O)[O-])C1 360.5, H-Cl in Cl (hydrogen chloride) 431.1

CN(C)C1CCCC(C(=O)OO)C1 + CCl (chloromethane) -> C (methane) + CN(CCl)C1CCCC(C(=O)OO)C1: ΔH -42.8 kJ/mol
  broken: H-C in CN(C)C1CCCC(C(=O)OO)C1 384.1, C-Cl in CCl (chloromethane) 349.7
  formed: H-C in C (methane) 438.0, C-Cl in CN(CCl)C1CCCC(C(=O)OO)C1 338.6